Effects of one substituent, computed (gas phase, 298.15 K, ±2 kJ/mol)

**Bond dissociation enthalpy**

substituent,molecule,product,bond dissociation enthalpy (kJ/mol)
cyclopropyl,CSc1ccccc1C1CC1,CSc1c[c]ccc1C1CC1 + [H],472.6
phenyl,CSc1ccccc1-c1ccccc1,CSc1c[c]ccc1-c1ccccc1 + [H],471.8
hydroxymethyl,CSc1ccccc1CO,CSc1c[c]ccc1CO + [H],471.4
methyl,CSc1ccccc1C,CSc1c[c]ccc1C + [H],472.1
methoxycarbonyl,COC(=O)c1ccccc1SC,COC(=O)c1cc[c]cc1SC + [H],470.6

substituent,molecule,product,bond dissociation enthalpy (kJ/mol)
benzyl,CSc1cccc(Cc2ccccc2)c1,CSc1cc[c]c(Cc2ccccc2)c1 + [H],474.1
dimethylamino,CSc1cccc(N(C)C)c1,CSc1cc[c]c(N(C)C)c1 + [H],466.4
amino,CSc1cccc(N)c1,CSc1cc[c]c(N)c1 + [H],474.9
methoxycarbonyl,COC(=O)c1cccc(SC)c1,COC(=O)c1[c]ccc(SC)c1 + [H],478.5
methyl,CSc1cccc(C)c1,CSc1cc[c]c(C)c1 + [H],472.3

**Deprotonation enthalpy**

substituent,molecule,product,deprotonation enthalpy (kJ/mol)
cyano,CN(C)c1ccc(C#N)[nH]1,CN(C)c1ccc(C#N)[n-]1,1410.2
methoxy,COc1ccc(N(C)C)[nH]1,COc1ccc(N(C)C)[n-]1,1473.0
H,CN(C)c1ccc[nH]1,CN(C)c1ccc[n-]1,1489.0
methyl,Cc1ccc(N(C)C)[nH]1,Cc1ccc(N(C)C)[n-]1,1489.4
isopropyl,CC(C)c1ccc(N(C)C)[nH]1,CC(C)c1ccc(N(C)C)[n-]1,1480.1